Computed bonds broken and formed (isolated molecules, 298.15 K, bond dissociation enthalpies in kcal/mol, machine-learned potential, ±0.5 kcal/mol)

(4-aminophenyl)cyclopentane (Nc1ccc(C2CCCC2)cc1) + ammonia (N) -> Nc1ccc(N)cc1 + cyclopentane (C1CCCC1)
Broken: C-C in (4-aminophenyl)cyclopentane (Nc1ccc(C2CCCC2)cc1) 99.4, N-H in ammonia (N) 107.2
Formed: C-N in Nc1ccc(N)cc1 102.8, C-H in cyclopentane (C1CCCC1) 96.1
ΔH = 206.6 - 198.9 = 7.7 kcal/mol

O=C(O)C1CCC(Br)C1 + hydrogen chloride (Cl) -> O=C(O)Cl + bromocyclopentane (BrC1CCCC1)
Broken: C-C in O=C(O)C1CCC(Br)C1 89.8, Cl-H in hydrogen chloride (Cl) 103.0
Formed: C-Cl in O=C(O)Cl 84.1, C-H in bromocyclopentane (BrC1CCCC1) 96.9
ΔH = 192.8 - 181.0 = 11.8 kcal/mol